# Calculated bonds broken and formed (isolated molecules, 298.15 K, bond dissociation enthalpies in kcal/mol, ±0.6 kcal/mol)

CC(=O)OCCCc1ccccc1 + C → CCOC(C)=O + CCc1ccccc1; broken C-C in CC(=O)OCCCc1ccccc1 90.6, C-H in C 104.7; formed C-C in CCOC(C)=O 90.2, C-H in CCc1ccccc1 101.8; ΔH 195.3 - 192.0 = 3.3 kcal/mol